Calculated forces (±0.00018 hartree/bohr), one bond to hydrogen stretched or pressed. Atoms in the order of the SMILES, hydrogens last

molecule                                  bond    relaxed length (bohr)  length (bohr)  force on H, away from its neighbour (hartree/bohr)  energy above the relaxed shape (hartree)
N#C[C@H](Br)CCC=O                         C3–H9   2.052                  1.806          0.1267                                              0.0137
O=C(O)C[C@H]1C[C@H]1/C=C/Cc1ccccc1        O3–H17  1.824                  2.006          -0.0670                                             0.0068
O=C1NC(=O)[C@H](C2CCC2)[C@@H]1[C@@H]1CO1  C6–H16  2.058                  2.468          -0.0758                                             0.0191
C=CO[C@H](/C=C\SC)C(C)C                   C8–H19  2.053                  2.259          -0.0515                                             0.0059
C/C(=C\C(C)(C)C)C(=O)O                    C1–H11  2.059                  2.470          -0.0766                                             0.0193
CP(C)CCCO                                 C1–H9   2.057                  2.467          -0.0775                                             0.0194